Conformers, calculated (gas phase, atoms numbered as in the SMILES, hydrogens last, ±0.4 kJ/mol)

c1ccc(CS[C@@H]2CCCCCCN2)cc1

{"conformer": "1", "shape": "C3-C4-C5-S6 55°; C4-C5-S6-C7 55°; C5-S6-C7-C8 -177°", "delta_e_kj_per_mol": 0.00}
{"conformer": "2", "shape": "C3-C4-C5-S6 120°; C4-C5-S6-C7 -62°; C5-S6-C7-C8 -160°", "delta_e_kj_per_mol": 0.69}
{"conformer": "3", "shape": "C3-C4-C5-S6 121°; C4-C5-S6-C7 -66°; C5-S6-C7-C8 -158°", "delta_e_kj_per_mol": 0.74}
{"conformer": "4", "shape": "C3-C4-C5-S6 -124°; C4-C5-S6-C7 55°; C5-S6-C7-C8 177°", "delta_e_kj_per_mol": 1.06}
{"conformer": "5", "shape": "C3-C4-C5-S6 115°; C4-C5-S6-C7 -55°; C5-S6-C7-C8 -68°", "delta_e_kj_per_mol": 9.28}

c1ccc(CS[C@@H]2CSC[C@@H]3CCSC[C@@H]32)cc1

{"conformer": "1", "shape": "C3-C4-C5-S6 71°; C4-C5-S6-C7 59°; C5-S6-C7-C8 -92°", "delta_e_kj_per_mol": 0.00}
{"conformer": "2", "shape": "C3-C4-C5-S6 59°; C4-C5-S6-C7 52°; C5-S6-C7-C8 -173°", "delta_e_kj_per_mol": 3.30}
{"conformer": "3", "shape": "C3-C4-C5-S6 101°; C4-C5-S6-C7 172°; C5-S6-C7-C8 177°", "delta_e_kj_per_mol": 5.79}
{"conformer": "4", "shape": "C3-C4-C5-S6 -99°; C4-C5-S6-C7 -178°; C5-S6-C7-C8 -78°", "delta_e_kj_per_mol": 10.11}
{"conformer": "5", "shape": "C3-C4-C5-S6 59°; C4-C5-S6-C7 55°; C5-S6-C7-C8 -169°", "delta_e_kj_per_mol": 11.20}

c1ccc(CS[C@@H]2CSC[C@@H]3CCSC[C@H]32)cc1

{"conformer": "1", "shape": "C3-C4-C5-S6 -69°; C4-C5-S6-C7 -65°; C5-S6-C7-C8 -105°; S6 on C7 equatorial; C12 on C11 equatorial; C15 on C16 equatorial; C10 on C11 equatorial; C7 on C16 equatorial", "delta_e_kj_per_mol": 0.00}
{"conformer": "2", "shape": "C3-C4-C5-S6 112°; C4-C5-S6-C7 -56°; C5-S6-C7-C8 -74°", "delta_e_kj_per_mol": 23.26}
{"conformer": "3", "shape": "C3-C4-C5-S6 112°; C4-C5-S6-C7 -57°; C5-S6-C7-C8 -76°", "delta_e_kj_per_mol": 25.31}
{"conformer": "4", "shape": "C3-C4-C5-S6 72°; C4-C5-S6-C7 61°; C5-S6-C7-C8 -98°", "delta_e_kj_per_mol": 25.67}
{"conformer": "5", "shape": "C3-C4-C5-S6 73°; C4-C5-S6-C7 59°; C5-S6-C7-C8 -93°", "delta_e_kj_per_mol": 25.98}